Calculated conformers (gas phase, atoms numbered as in the SMILES, hydrogens last, from a machine-learned potential, ±0.4 kJ/mol)

C1CCN[C@@H]2CCCCC[C@H]2CC1:

conformer: shape | ΔE (kJ/mol)
- 1: differs in other angles | 0.0
- 2: differs in other angles | 3.5
- 3: differs in other angles | 4.9
- 4: differs in other angles | 7.4
- 5: differs in other angles | 11.6

C1CCN[C@@H]2CCCCN[C@@H]2CC1:

- 1: differs in other angles | 0.0
- 2: differs in other angles | 5.3
- 3: differs in other angles | 7.8
- 4: differs in other angles | 11.5
- 5: differs in other angles | 19.6